**Geometry (calculated, isolated molecules, Å, at the energy minimum)**

23
C7H11NO4
H -0.204 -0.973 -2.587
H 3.036 1.876 1.906
C 0.651 -2.324 -1.203
H 0.558 1.727 -0.923
H -0.263 2.518 0.401
N -0.978 0.613 0.056
C -3.018 -1.026 0.204
C 2.112 2.268 1.494
O 1.493 -0.011 1.239
H 1.108 -1.621 0.520
C 1.261 1.149 0.970
C 0.181 -0.921 -1.571
H -3.710 -1.849 0.075
H -3.477 -0.083 -0.083
H -2.684 -0.957 1.236
H 1.035 -0.246 -1.546
H 2.319 2.992 0.707
C -0.909 -0.440 -0.650
O -1.916 -1.324 -0.653
C 0.110 1.550 0.065
O 0.640 -3.235 -1.980
O 1.099 -2.472 0.048
H 1.557 2.790 2.275
SMILES: CO/C(CC(=O)O)=N/CC(C)=O

24
C7H11NO5
H 1.554 -2.453 1.177
H -0.257 0.135 -1.953
H -1.970 -0.123 -1.638
H -1.532 -1.776 0.947
O -1.880 2.240 -2.901
H -1.893 1.679 0.120
C -1.032 0.189 -1.188
O 1.442 -0.118 -0.238
C 0.793 -1.737 1.485
H 1.246 -1.152 2.286
C -1.591 2.556 -1.777
H -1.921 4.365 -2.096
O -1.550 -2.434 1.695
O -0.021 -3.294 3.056
H -0.215 1.977 -0.278
C -1.160 1.618 -0.686
C -0.316 -2.563 2.148
C 0.448 -0.829 0.338
O -1.624 3.834 -1.347
H 3.115 -1.345 -0.035
H 3.382 0.363 -0.428
H 2.931 -0.097 1.224
C 2.795 -0.326 0.169
N -0.745 -0.711 -0.079
SMILES: CO/C(CC(=O)O)=N\CCC(=O)O

20
C5H10N2O3
C -0.648 1.421 -0.092
H 1.004 0.702 1.922
H -2.141 -2.245 0.704
C 1.196 -0.257 1.434
H -1.205 -2.494 -0.776
H -1.636 1.863 -0.015
N 2.214 -0.032 0.398
H 3.054 0.356 0.810
C -0.754 -0.060 0.163
H 2.470 -0.927 -0.004
C -0.128 1.727 -1.496
H 1.518 0.867 -0.970
O 1.112 1.314 -1.755
H 0.016 1.886 0.635
O -0.787 2.316 -2.307
H 1.536 -0.954 2.199
O -1.839 -0.547 -0.450
C -2.042 -1.956 -0.339
H -2.957 -2.155 -0.886
N 0.016 -0.825 0.825
SMILES: CO/C(CC(=O)O)=N/CN

22
C6H8F3NO4
C 1.963 0.931 1.155
H -2.606 -1.349 1.123
C -0.617 -0.470 -3.002
F -0.524 -1.562 -2.231
F 0.610 -0.273 -3.511
H -2.420 -1.376 2.902
N -0.951 0.275 -0.031
O -0.746 -0.879 1.911
O 3.230 0.743 1.564
H 3.610 1.622 1.692
C -0.353 0.935 -1.149
C -2.173 -0.851 1.987
H 1.665 -0.750 -0.082
F -1.436 -0.734 -4.002
C 1.287 -0.387 0.876
O 1.471 2.018 1.011
H 1.580 -1.109 1.633
H 0.703 0.712 -1.310
C -0.214 -0.277 0.836
H -0.474 2.007 -1.044
H -2.529 0.176 2.017
O -1.075 0.598 -2.346
SMILES: CO/C(CC(=O)O)=N/COC(F)(F)F

22
C6H8F3NO4
H 2.897 -1.310 0.707
H 3.716 -0.144 -0.349
H -1.808 -0.844 -0.131
O -1.536 2.398 -0.462
C -2.006 2.772 0.738
N -0.528 0.293 -0.302
O 1.717 0.045 -0.350
H 0.852 -2.295 0.788
C 2.862 -0.805 -0.256
C -0.292 1.705 -0.445
C 0.328 -1.964 -0.109
O -2.124 -1.775 -0.041
H 2.877 -1.535 -1.062
H 0.342 2.089 0.354
F -3.184 3.335 0.561
C 0.478 -0.479 -0.257
H 0.169 1.928 -1.404
O -1.167 -3.774 0.059
F -2.142 1.748 1.584
H 0.823 -2.466 -0.941
C -1.074 -2.579 -0.025
F -1.202 3.658 1.341
SMILES: CO/C(CC(=O)O)=N\COC(F)(F)F